**Calculated heats of reaction (isolated molecules, 298.15 K, ±3 kJ/mol)**

reaction	reaction enthalpy (kJ/mol)	Gibbs energy of reaction (kJ/mol)
NCC(CC(=O)O)C[N+](=O)[O-] + C (methane) = CCC(CN)C[N+](=O)[O-] + O=CO (formic acid)	39.8	32.7
NCC(CC(=O)O)C[N+](=O)[O-] = CC(CN)C[N+](=O)[O-] + O=C=O (carbon dioxide)	-30.1	-74.7
CC(=O)NCS(C)(=O)=O + O (water) = CC(=O)O (acetic acid) + CS(=O)(=O)CN	21.1	15.6
CC(=O)NCS(C)(=O)=O + ClCl (chlorine) = CC(=O)NC(Cl)S(C)(=O)=O + Cl (hydrogen chloride)	-104.1	-101.5